## Bonds broken and formed, calculated (gas phase, 298.15 K, bond dissociation enthalpies in kJ/mol, ±2 kJ/mol)

CC(C)c1cc(Cl)no1 + BrBr → CBr + CC(Br)c1cc(Cl)no1: ΔH -12.6 kJ/mol
  broken: C-C in CC(C)c1cc(Cl)no1 319.1, Br-Br in BrBr 192.5
  formed: C-Br in CBr 293.5, C-Br in CC(Br)c1cc(Cl)no1 230.7

CC(C)c1cc(N(C)C)on1 + CCl → CC + CC(Cl)c1cc(N(C)C)on1: ΔH -4.3 kJ/mol
  broken: C-C in CC(C)c1cc(N(C)C)on1 334.8, C-Cl in CCl 349.7
  formed: C-C in CC 376.5, C-Cl in CC(Cl)c1cc(N(C)C)on1 312.3

CC(C)c1cc(O)on1 + Cl → CC(CCl)c1cc(O)on1 + [H][H]: ΔH 68.3 kJ/mol
  broken: C-H in CC(C)c1cc(O)on1 427.5, Cl-H in Cl 431.1
  formed: C-Cl in CC(CCl)c1cc(O)on1 354.9, H-H in [H][H] 435.4